**Computed reaction thermochemistry (isolated molecules, 298.15 K, ±0.03 eV)**

{"reaction": "C#CC1=CCCS1(=O)=O + C (methane) -> C#C (acetylene) + CC1=CCCS1(=O)=O", "type": "exchange of groups with methane", "delta_h_ev": 0.161, "gibbs_energy_of_reaction_ev": 0.154}
{"reaction": "C#CC1=CCCS1(=O)=O + Cl (hydrogen chloride) -> C#CC1(Cl)CCCS1(=O)=O", "type": "addition of hydrogen chloride to the C=C bond", "delta_h_ev": -0.281, "gibbs_energy_of_reaction_ev": 0.199}
{"reaction": "C#CC1=CCCS1(=O)=O + ClCl (chlorine) -> C#CC1=CCC(Cl)S1(=O)=O + Cl (hydrogen chloride)", "type": "chlorination of a saturated carbon", "delta_h_ev": -1.046, "gibbs_energy_of_reaction_ev": -1.013}
{"reaction": "C#CC1=CCCS1(=O)=O + [H][H] (hydrogen) -> C=CC1=CCCS1(=O)=O", "type": "hydrogenation of the C#C bond to C=C", "delta_h_ev": -1.916, "gibbs_energy_of_reaction_ev": -1.526}
{"reaction": "CC1CN(CO)CCO1 -> CC1CN(C=O)CCO1 + [H][H] (hydrogen)", "type": "loss of hydrogen from the alcohol", "delta_h_ev": 0.083, "gibbs_energy_of_reaction_ev": -0.300}
{"reaction": "CC1CN(CO)CCO1 + ClCl (chlorine) -> CC1(Cl)CN(CO)CCO1 + Cl (hydrogen chloride)", "type": "chlorination of a saturated carbon", "delta_h_ev": -1.471, "gibbs_energy_of_reaction_ev": -1.434}
{"reaction": "CC1CN(CO)CCO1 + ClCl (chlorine) -> CC1OCCN(CO)C1Cl + Cl (hydrogen chloride)", "type": "chlorination of a saturated carbon", "delta_h_ev": -1.520, "gibbs_energy_of_reaction_ev": -1.478}
{"reaction": "NC(=O)C1NC1Br -> NC(=O)C1=CN1 + Br (hydrogen bromide)", "type": "loss of hydrogen bromide", "delta_h_ev": 2.412, "gibbs_energy_of_reaction_ev": 1.920}
{"reaction": "NC(=O)C1NC1Br + Cl (hydrogen chloride) -> NC(=O)C1NC1Cl + Br (hydrogen bromide)", "type": "exchange of bromine for chlorine", "delta_h_ev": 0.072, "gibbs_energy_of_reaction_ev": 0.089}
{"reaction": "NC(=O)C1NC1Br + ClCl (chlorine) -> NC(=O)C1NC1(Cl)Br + Cl (hydrogen chloride)", "type": "chlorination of a saturated carbon", "delta_h_ev": -1.058, "gibbs_energy_of_reaction_ev": -1.011}
{"reaction": "NC(=O)C1NC1Br + O (water) -> N (ammonia) + O=C(O)C1NC1Br", "type": "hydrolysis of the C(=O)-N bond", "delta_h_ev": 0.117, "gibbs_energy_of_reaction_ev": 0.137}
{"reaction": "O=C1OCCC1[N+](=O)[O-] + ClCl (chlorine) -> O=C1OCC(Cl)C1[N+](=O)[O-] + Cl (hydrogen chloride)", "type": "chlorination of a saturated carbon", "delta_h_ev": -1.126, "gibbs_energy_of_reaction_ev": -1.107}
{"reaction": "O=C1OCCC1[N+](=O)[O-] + 3 [H][H] (hydrogen) -> NC1CCOC1=O + 2 O (water)", "type": "reduction of the nitro group with hydrogen", "delta_h_ev": -4.756, "gibbs_energy_of_reaction_ev": -4.612}
{"reaction": "O=C1OCCC1[N+](=O)[O-] + ClCl (chlorine) -> O=C1OC(Cl)CC1[N+](=O)[O-] + Cl (hydrogen chloride)", "type": "chlorination of a saturated carbon", "delta_h_ev": -1.291, "gibbs_energy_of_reaction_ev": -1.269}